Reaction enthalpies from bond strengths, computed (isolated molecules, 298.15 K, bond dissociation enthalpies in kcal/mol, from a machine-learned potential, ±0.6 kcal/mol)

C(CNNc1ccon1)=Nc1nnc[nH]1 + CCl → C + Clc1cc(NNCC=Nc2nnc[nH]2)no1: ΔH -2.5 kcal/mol
  broken: H-C in C(CNNc1ccon1)=Nc1nnc[nH]1 117.9, C-Cl in CCl 83.6
  formed: H-C in C 104.7, C-Cl in Clc1cc(NNCC=Nc2nnc[nH]2)no1 99.3